House of single atoms of Si, Si16, calculated

Start (Å):
Si (-5.17, -0.00, -0.02); Si (-2.66, -0.01, -0.11); Si (-0.28, -0.05, 0.01); Si (2.13, -0.04, 0.01); Si (4.51, -0.10, -0.04); Si (5.01, 1.67, -0.08); Si (5.07, 4.19, 0.02); Si (5.09, 6.44, -0.09); Si (3.60, 8.12, -0.11); Si (1.90, 9.86, 0.06); Si (0.22, 11.49, 0.04); Si (-1.44, 10.31, -0.10); Si (-3.08, 8.63, -0.09); Si (-4.85, 7.02, 0.03); Si (-5.11, 4.75, -0.09); Si (-4.99, 2.21, 0.05)

Relaxed: Si16
Energy released: 1936 kJ/mol, ±2%

Ladder of single atoms of C, Cl and Mg, C3Cl8Mg5

Start (Å):
C -0.03 -0.07 -0.01
Mg 0.05 1.95 0.09
Cl -0.02 5.68 -0.06
Cl 0.03 7.43 -0.07
Cl 0.02 9.35 0.00
Cl 0.01 11.30 0.01
C 3.94 0.03 0.01
Cl 3.85 1.90 -0.03
Mg 3.98 3.82 0.06
Cl 3.88 5.62 -0.04
Cl 3.95 7.45 -0.00
Cl 3.99 9.42 0.02
C 3.93 11.30 0.04
Mg 1.98 2.13 0.10
Mg 2.01 5.87 -0.01
Mg 1.94 9.66 0.03

Relaxed: C3Cl8Mg5
Energy released: 1004 kcal/mol, ±2%

Relaxed positions (Å):
C (0.98, 4.42, -0.08); Mg (-0.96, 4.81, 0.15); Cl (-1.13, 6.15, 2.03); Cl (-2.70, 6.02, -1.47); Cl (-1.29, 7.44, -1.46); Cl (1.60, 8.07, 0.17); C (3.35, 2.29, -0.91); Cl (4.62, 1.31, -1.34); Mg (2.76, 4.49, -1.14); Cl (4.33, 6.12, -1.45); Cl (3.45, 6.08, 2.24); Cl (6.39, 10.37, 0.73); C (5.34, 9.08, 0.65); Mg (1.53, 2.52, 0.23); Mg (1.28, 6.00, 1.33); Mg (3.95, 7.64, 0.45)

Heated to 2200 K, 1.5 ps at each temperature: C3Cl7Mg5 and Cl